**Bonds broken and formed, calculated (gas phase, 298.15 K, bond dissociation enthalpies in kJ/mol, machine-learned potential, ±2 kJ/mol)**

C#CCOCC(C)=O + F → C#CF + COCC(C)=O; broken C-C in C#CCOCC(C)=O 501, F-H in F 570; formed C-F in C#CF 542, C-H in COCC(C)=O 405; ΔH 1071 - 947 = 124 kJ/mol

O=C(O)c1cccc(CO)n1 + [H][H] → CO + O=C(O)c1ccccn1; broken C-C in O=C(O)c1cccc(CO)n1 409, H-H in [H][H] 435; formed C-H in CO 402, C-H in O=C(O)c1ccccn1 457; ΔH 844 - 859 = -15 kJ/mol

O=C(C=CCCl)OCc1ccc(Cl)cc1 + N → NCl + CC=CC(=O)OCc1ccc(Cl)cc1; broken Cl-C in O=C(C=CCCl)OCc1ccc(Cl)cc1 280, N-H in N 449; formed Cl-N in NCl 256, C-H in CC=CC(=O)OCc1ccc(Cl)cc1 359; ΔH 729 - 615 = 114 kJ/mol